**Calculated enthalpies of isomers (isolated molecules, 298.15 K)**

C8H11N2O2P (±0.02 eV):

isomer,enthalpy above the lowest of these (eV)
COC(=O)c1nccc(P(C)C)n1,0.470
CC(=O)Oc1ccnc(P(C)C)n1,0.042
CC(=O)Oc1nccc(P(C)C)n1,0.000

C11H22 (±0.009 eV):

isomer,enthalpy above the lowest of these (eV)
CC[C@@H]1CC[C@H](C(C)(C)C)C1,0.010
CC[C@@H]1CC[C@@H](C(C)(C)C)C1,0.000

C10H13N5O3S (±0.013 eV):

isomer,enthalpy above the lowest of these (eV)
C#C[C@@H]1NC[C@@H](OC)[C@@H]1N(C[N+](=O)[O-])c1ncns1,0.077
C#C[C@@H]1NC[C@H](OC)[C@@H]1N(C[N+](=O)[O-])c1ncns1,0.049
C#C[C@@H]1NC[C@H](OC)[C@H]1N(C[N+](=O)[O-])c1ncns1,0.041
C#C[C@@H]1NC[C@@H](OC)[C@H]1N(C[N+](=O)[O-])c1ncns1,0.000

C12H24O3Si (±0.011 eV):

isomer,enthalpy above the lowest of these (eV)
CC(C)(C)C[Si@@](C)(CC=O)[C@@H]1CCOCO1,0.032
CC(C)(C)C[Si@@](C)(CC=O)[C@H]1CCOCO1,0.000